# Bonds broken and formed, computed (gas phase, 298.15 K, bond dissociation enthalpies in kcal/mol, ±0.5 kcal/mol)

Fc1ccc(F)o1 + chlorine, ClCl -> Fc1cc(Cl)c(F)o1 + hydrogen chloride, Cl; broken C-H in Fc1ccc(F)o1 122.1, Cl-Cl in chlorine, ClCl 57.8; formed C-Cl in Fc1cc(Cl)c(F)o1 100.5, H-Cl in hydrogen chloride, Cl 103.0; ΔH 179.9 - 203.5 = -23.6 kcal/mol

CON1CCN=N1 + chloromethane, CCl -> methane, C + ClCON1CCN=N1; broken H-C in CON1CCN=N1 98.5, C-Cl in chloromethane, CCl 83.6; formed H-C in methane, C 104.7, C-Cl in ClCON1CCN=N1 84.5; ΔH 182.1 - 189.2 = -7.1 kcal/mol